## Proton affinities of Cc1cc(Br)cc(S(C)(=O)=O)c1 (calculated, gas phase, 298.15 K, ±0.5 kcal/mol)

{"ion_formed": "Cc1cc(Br)cc(S(C)(=O)=[OH+])c1", "atom": "O", "proton_affinity_kcal_per_mol": 196.3}